# Electron affinities of radicals (computed, isolated molecules, 298.15 K, ±3 kJ/mol)

{"radical": "[CH2]C(=O)NCOc1cccc(OC(C)=O)c1", "anion": "[CH2-]C(=O)NCOc1cccc(OC(C)=O)c1", "electron_affinity_kj_per_mol": 202}
{"radical": "CC(=O)[N]COc1cccc(OC(C)=O)c1", "anion": "CC(=O)[N-]COc1cccc(OC(C)=O)c1", "electron_affinity_kj_per_mol": 318}
{"radical": "[CH2]C(=O)Oc1cccc(OCNC(C)=O)c1", "anion": "[CH2-]C(=O)Oc1cccc(OCNC(C)=O)c1", "electron_affinity_kj_per_mol": 217}
{"radical": "[CH2]C(=O)NCOc1cccc(S(C)(=O)=O)c1", "anion": "[CH2-]C(=O)NCOc1cccc(S(C)(=O)=O)c1", "electron_affinity_kj_per_mol": 241}
{"radical": "CC(=O)[N]COc1cccc(S(C)(=O)=O)c1", "anion": "CC(=O)[N-]COc1cccc(S(C)(=O)=O)c1", "electron_affinity_kj_per_mol": 354}
{"radical": "[CH2]S(=O)(=O)c1cccc(OCNC(C)=O)c1", "anion": "[CH2-]S(=O)(=O)c1cccc(OCNC(C)=O)c1", "electron_affinity_kj_per_mol": 227}
{"radical": "[CH2]C(=O)NCOc1cccc(S)c1", "anion": "[CH2-]C(=O)NCOc1cccc(S)c1", "electron_affinity_kj_per_mol": 207}
{"radical": "CC(=O)[N]COc1cccc(S)c1", "anion": "CC(=O)[N-]COc1cccc(S)c1", "electron_affinity_kj_per_mol": 325}
{"radical": "CC(=O)NCOc1cccc([S])c1", "anion": "CC(=O)NCOc1cccc([S-])c1", "electron_affinity_kj_per_mol": 245}
{"radical": "[CH2]C(=O)Nc1cccc(OCC(=O)O)c1", "anion": "[CH2-]C(=O)Nc1cccc(OCC(=O)O)c1", "electron_affinity_kj_per_mol": 223}
{"radical": "CC(=O)[N]c1cccc(OCC(=O)O)c1", "anion": "CC(=O)[N-]c1cccc(OCC(=O)O)c1", "electron_affinity_kj_per_mol": 291}
{"radical": "CC(=O)Nc1cccc(O[CH]C(=O)O)c1", "anion": "CC(=O)Nc1cccc(O[CH-]C(=O)O)c1", "electron_affinity_kj_per_mol": 195}
{"radical": "CC(=O)Nc1cccc(OCC([O])=O)c1", "anion": "CC(=O)Nc1cccc(OCC(=O)[O-])c1", "electron_affinity_kj_per_mol": 385}
{"radical": "[CH2]C(=O)Nc1cccc(OCC(C)C)c1", "anion": "[CH2-]C(=O)Nc1cccc(OCC(C)C)c1", "electron_affinity_kj_per_mol": 197}
{"radical": "CC(=O)[N]c1cccc(OCC(C)C)c1", "anion": "CC(=O)[N-]c1cccc(OCC(C)C)c1", "electron_affinity_kj_per_mol": 260}
{"radical": "[CH2]C(=O)Nc1cccc(OCC(F)(F)F)c1", "anion": "[CH2-]C(=O)Nc1cccc(OCC(F)(F)F)c1", "electron_affinity_kj_per_mol": 212}
{"radical": "CC(=O)[N]c1cccc(OCC(F)(F)F)c1", "anion": "CC(=O)[N-]c1cccc(OCC(F)(F)F)c1", "electron_affinity_kj_per_mol": 286}